Geometry and vibrations (calculated, gas phase, Å, at the energy minimum)

CS(=O)(=O)CBc1ccc(N)cc1, C8H12BNO2S

25
C8H12BNO2S
N 1.2074 -0.1699 4.2805
H 2.1145 0.1513 4.5665
H 2.6719 -0.6066 0.0085
H -1.1401 2.5935 -3.2833
H 3.0775 -0.3432 2.4206
H -1.1565 -0.2484 3.1072
H 1.2978 -0.7719 -2.0475
H -1.0241 -1.4018 -3.0157
C 2.0660 -0.3839 2.0375
C 0.9870 -0.2788 2.9261
H -1.5585 -0.5024 0.7069
C -0.3218 -0.3346 2.4237
O -2.9254 0.4224 -3.3355
S -1.9141 0.6261 -2.3391
B 0.3315 -0.7628 -1.3417
H -0.2825 1.1768 -3.9517
H -1.8110 -1.4555 -1.4296
C -0.5404 -0.4923 1.0711
C 0.5263 -0.5980 0.1541
C 1.8304 -0.5339 0.6856
C -0.6585 1.6475 -3.0474
H 0.4519 0.1925 4.8338
C -1.0859 -0.9162 -2.0428
H 0.1331 1.7960 -2.3168
O -2.2766 1.1939 -1.0707

Frequencies (harmonic, cm-1): 22, 45, 63, 106, 143, 209, 218, 249, 286, 290, 337, 374, 388, 413, 442, 456, 469, 493, 512, 529, 644, 673, 721, 734, 769, 828, 831, 846, 858, 905, 959, 970, 976, 989, 991, 1029, 1069, 1090, 1139, 1152, 1173, 1205, 1208, 1325, 1336, 1340, 1353, 1368, 1370, 1445, 1458, 1465, 1465, 1558, 1606, 1645, 1669, 2584, 3056, 3057, 3124, 3163, 3168, 3170, 3174, 3186, 3199, 3593, 3706
Zero-point energy: 517 kJ/mol
Entropy at 298.15 K (vibrations below 60 cm^-1 counted as 60): 475.6 J/(mol K)
Rotational constants (GHz): 1.908, 0.324, 0.303

N#Cc1ccccc1Oc1ccnc(NN)n1, C11H9N5O

26
C11H9N5O
H 2.7165 3.5652 -0.1916
C 0.3926 -0.1668 1.3594
N -2.4792 1.8131 0.6886
C -2.2970 0.7901 0.1770
H -3.0111 -2.2887 -3.1556
C -2.7262 -0.8046 -1.6403
H 0.4808 -0.2274 3.5233
H -3.4122 -0.0931 -2.0757
N 2.2627 1.7567 -0.8328
H 2.2736 1.5405 3.5247
H 1.6781 1.6010 -1.6340
C -0.9518 -2.6152 -0.4792
N 3.0538 2.9124 -0.8913
C -2.0676 -0.4735 -0.4553
C 0.8713 0.2048 2.6176
H -0.2607 -3.3011 -0.0127
C 1.7942 1.2676 0.3486
H -1.4394 -3.8975 -2.1217
C 1.8489 1.1734 2.5999
C -1.1772 -1.3861 0.1133
C -1.6158 -2.9382 -1.6573
O -0.5814 -1.1137 1.3277
N 0.8274 0.3334 0.2314
H 3.9888 2.6572 -0.6004
C -2.4993 -2.0353 -2.2394
N 2.3302 1.7258 1.4758

Frequencies (harmonic, cm-1): 26, 39, 61, 111, 122, 135, 176, 196, 203, 244, 254, 318, 370, 391, 449, 460, 494, 501, 516, 563, 577, 605, 643, 682, 710, 736, 757, 777, 801, 814, 827, 876, 892, 962, 972, 998, 1004, 1005, 1047, 1055, 1109, 1121, 1174, 1207, 1241, 1256, 1266, 1299, 1310, 1321, 1360, 1362, 1420, 1483, 1492, 1525, 1550, 1618, 1629, 1651, 1656, 1712, 2283, 3186, 3196, 3206, 3215, 3221, 3245, 3472, 3551, 3650
Zero-point energy: 511 kJ/mol
Entropy at 298.15 K (vibrations below 60 cm^-1 counted as 60): 500.7 J/(mol K)
Rotational constants (GHz): 0.824, 0.316, 0.301

C#C[C@@H]1CCC[C@H]2S[C@H]3CC[C@@](Br)(C(C)(C)C)C[C@@H]3C[C@@H]12, C19H29BrS

50
C19H29BrS
H 3.9156 2.7716 -1.3715
C -2.7611 0.7208 1.4996
H -2.6322 0.9670 0.4420
H -5.8850 -0.7402 1.1429
H -1.4562 3.5435 3.5598
C -4.0709 -1.8986 1.1562
Br 2.8347 -2.1526 -1.2231
H 4.6894 -0.4874 0.1109
H 2.5495 2.3122 -2.3791
H 1.7404 0.9377 0.5967
H 4.7781 -0.6525 -2.4418
H 5.1117 1.0701 -2.6248
H -0.0337 -1.4054 1.9613
H -0.7788 -0.6265 -2.7853
C 4.3179 0.3291 -2.5237
C 4.3885 0.5461 -0.0552
H 0.3199 -1.9895 -2.6763
H -4.2307 -2.2172 2.1905
H 1.9488 -0.7598 0.9410
C 0.0436 -1.0488 -2.2039
H 5.2886 1.1408 -0.2125
H -0.0005 -2.2664 -0.4147
H 3.9036 0.9138 0.8482
H -4.4505 -2.6931 0.5121
H -0.4413 0.7194 -0.1750
H -2.0638 -2.6622 1.2560
H -4.7657 -0.3264 -0.1433
C -1.8173 2.7381 2.9705
C 3.4848 0.6663 -1.2846
C -4.2618 0.5337 1.7608
S -2.2303 -1.5180 -0.8205
H -4.7834 1.4684 1.5546
H -2.1922 -0.8370 2.8369
C -0.4885 -0.4705 1.6157
C -0.4278 -1.3243 -0.7667
C -2.5661 -1.7400 0.9517
H -0.1135 0.3221 2.2667
H 0.8259 0.9517 -2.1689
C -4.8285 -0.5977 0.9127
C 2.2279 -0.2415 -1.1398
C -2.2332 1.8290 2.2948
C -0.0049 -0.2168 0.1896
H 2.3571 2.4400 -0.6275
C 1.5244 -0.0629 0.2187
C 3.0359 2.1301 -1.4220
C 1.2148 -0.0654 -2.2637
H -4.4047 0.3138 2.8228
H 3.7253 0.3557 -3.4371
C -2.0006 -0.5864 1.7859
H 1.6966 -0.1340 -3.2372

Frequencies (harmonic, cm-1): 28, 41, 59, 80, 84, 128, 143, 148, 169, 185, 195, 218, 241, 247, 254, 265, 284, 293, 302, 319, 331, 343, 346, 360, 387, 409, 423, 430, 441, 474, 488, 495, 515, 525, 562, 595, 601, 639, 643, 670, 714, 719, 780, 830, 846, 851, 873, 883, 891, 898, 912, 948, 949, 953, 966, 986, 995, 1013, 1028, 1039, 1047, 1055, 1059, 1070, 1085, 1106, 1116, 1120, 1128, 1155, 1166, 1176, 1198, 1214, 1219, 1239, 1246, 1258, 1265, 1267, 1274, 1288, 1295, 1308, 1315, 1328, 1339, 1341, 1357, 1361, 1368, 1375, 1384, 1391, 1392, 1396, 1401, 1403, 1406, 1408, 1432, 1476, 1482, 1486, 1488, 1492, 1492, 1493, 1497, 1500, 1502, 1513, 1517, 1528, 2165, 2993, 3008, 3016, 3020, 3024, 3034, 3035, 3037, 3038, 3040, 3041, 3043, 3044, 3046, 3052, 3071, 3079, 3085, 3092, 3096, 3100, 3108, 3110, 3115, 3117, 3121, 3125, 3139, 3463
Zero-point energy: 1161 kJ/mol
Entropy at 298.15 K (vibrations below 60 cm^-1 counted as 60): 624.7 J/(mol K)
Rotational constants (GHz): 0.450, 0.138, 0.120